Computed bond dissociation enthalpies (isolated molecules, 298.15 K, from a machine-learned potential, ±1.8 kJ/mol)

NC1C=CCCC1O:

{"bond": "C-N", "radicals_formed": "amino radical, [NH2] + OC1[CH]C=CCC1", "bond_dissociation_enthalpy_kj_per_mol": 310.4}
{"bond": "C-H", "radicals_formed": "N[C]1C=CCCC1O + hydrogen atom, [H]", "bond_dissociation_enthalpy_kj_per_mol": 331.4}
{"bond": "C-H", "radicals_formed": "NC1C=C[CH]CC1O + hydrogen atom, [H]", "bond_dissociation_enthalpy_kj_per_mol": 350.5}
{"bond": "C-H", "radicals_formed": "NC1C=CCC[C]1O + hydrogen atom, [H]", "bond_dissociation_enthalpy_kj_per_mol": 390.5}
{"bond": "C-O", "radicals_formed": "NC1[CH]CCC=C1 + hydroxyl radical, [OH]", "bond_dissociation_enthalpy_kj_per_mol": 412.2}
{"bond": "C-H", "radicals_formed": "NC1C=CC[CH]C1O + hydrogen atom, [H]", "bond_dissociation_enthalpy_kj_per_mol": 416.5}
{"bond": "N-H", "radicals_formed": "[NH]C1C=CCCC1O + hydrogen atom, [H]", "bond_dissociation_enthalpy_kj_per_mol": 420.4}
{"bond": "O-H", "radicals_formed": "NC1C=CCCC1[O] + hydrogen atom, [H]", "bond_dissociation_enthalpy_kj_per_mol": 446.8}
{"bond": "C-H", "radicals_formed": "NC1C=[C]CCC1O + hydrogen atom, [H]", "bond_dissociation_enthalpy_kj_per_mol": 456.9}
{"bond": "C-H", "radicals_formed": "NC1[C]=CCCC1O + hydrogen atom, [H]", "bond_dissociation_enthalpy_kj_per_mol": 458.5}

2-cyanofuran, N#Cc1ccco1:

{"bond": "C-H", "radicals_formed": "N#Cc1cc[c]o1 + hydrogen atom, [H]", "bond_dissociation_enthalpy_kj_per_mol": 504.3}
{"bond": "C-H", "radicals_formed": "N#Cc1c[c]co1 + hydrogen atom, [H]", "bond_dissociation_enthalpy_kj_per_mol": 505.1}
{"bond": "C-H", "radicals_formed": "N#Cc1[c]cco1 + hydrogen atom, [H]", "bond_dissociation_enthalpy_kj_per_mol": 506.7}
{"bond": "C-C", "radicals_formed": "[C]#N + [c]1ccco1", "bond_dissociation_enthalpy_kj_per_mol": 580.1}

NC=CC=CO:

{"bond": "O-H", "radicals_formed": "NC=CC=C[O] + hydrogen atom, [H]", "bond_dissociation_enthalpy_kj_per_mol": 306.4}
{"bond": "N-H", "radicals_formed": "[NH]C=CC=CO + hydrogen atom, [H]", "bond_dissociation_enthalpy_kj_per_mol": 307.1}
{"bond": "C-H", "radicals_formed": "NC=C[C]=CO + hydrogen atom, [H]", "bond_dissociation_enthalpy_kj_per_mol": 428.8}
{"bond": "C-H", "radicals_formed": "NC=[C]C=CO + hydrogen atom, [H]", "bond_dissociation_enthalpy_kj_per_mol": 434.5}
{"bond": "C-N", "radicals_formed": "amino radical, [NH2] + [CH]=CC=CO", "bond_dissociation_enthalpy_kj_per_mol": 442.1}
{"bond": "C-H", "radicals_formed": "NC=CC=[C]O + hydrogen atom, [H]", "bond_dissociation_enthalpy_kj_per_mol": 455.9}
{"bond": "C-H", "radicals_formed": "N[C]=CC=CO + hydrogen atom, [H]", "bond_dissociation_enthalpy_kj_per_mol": 461.9}
{"bond": "C-O", "radicals_formed": "[CH]=CC=CN + hydroxyl radical, [OH]", "bond_dissociation_enthalpy_kj_per_mol": 469.8}
{"bond": "C-C", "radicals_formed": "[CH]=CN + [CH]=CO", "bond_dissociation_enthalpy_kj_per_mol": 508.6}

[N-]=[N+]=NC(=O)C=CCl:

{"bond": "C-N", "radicals_formed": "[N]=[N+]=[N-] + O=[C]C=CCl", "bond_dissociation_enthalpy_kj_per_mol": 326.8}
{"bond": "C-Cl", "radicals_formed": "[CH]=CC(=O)N=[N+]=[N-] + chlorine atom, [Cl]", "bond_dissociation_enthalpy_kj_per_mol": 398.6}
{"bond": "C-C", "radicals_formed": "[N-]=[N+]=N[C]=O + [CH]=CCl", "bond_dissociation_enthalpy_kj_per_mol": 427.9}
{"bond": "C-H", "radicals_formed": "[N-]=[N+]=NC(=O)C=[C]Cl + hydrogen atom, [H]", "bond_dissociation_enthalpy_kj_per_mol": 458.7}
{"bond": "C-H", "radicals_formed": "[N-]=[N+]=NC(=O)[C]=CCl + hydrogen atom, [H]", "bond_dissociation_enthalpy_kj_per_mol": 481.1}

BrCSCBr:

{"bond": "C-Br", "radicals_formed": "bromine atom, [Br] + [CH2]SCBr", "bond_dissociation_enthalpy_kj_per_mol": 266.4}
{"bond": "C-S", "radicals_formed": "[CH2]Br + [S]CBr", "bond_dissociation_enthalpy_kj_per_mol": 311.9}
{"bond": "C-H", "radicals_formed": "Br[CH]SCBr + hydrogen atom, [H]", "bond_dissociation_enthalpy_kj_per_mol": 396.0}